Geometry (computed, isolated molecules, Å, at the energy minimum)

**CC(C)[C@@H]1CN[C@@H]([C@H](C)n2ncnn2)C[C@@H]1CSc1nnc[nH]1, C14H24N8S**

47
C14H24N8S
C -1.696 -1.586 0.861
S 1.863 1.053 1.666
C -3.184 1.974 1.383
H 2.235 -4.023 -1.944
H -3.656 2.083 0.405
C 1.990 2.377 0.544
C 1.667 -3.586 -1.125
H 3.745 1.783 -0.498
H 2.304 -3.537 -0.243
H -1.219 -1.689 1.848
H -0.455 -0.013 -1.634
H -4.888 0.257 2.493
H -4.101 -1.273 2.137
H -2.540 -0.065 -0.356
N 4.009 -0.139 -1.697
H 3.863 0.605 -3.700
N -0.878 -2.171 -0.204
H -2.393 0.431 2.639
N 1.657 4.159 -0.644
N 3.251 -1.002 -1.052
C 0.125 -0.042 -0.708
H 3.420 3.992 -1.808
H 1.028 -1.541 0.535
N 1.151 3.369 0.376
C -0.677 0.660 0.383
H -2.284 2.586 1.388
N 2.389 -0.779 -3.080
H -0.355 1.686 2.262
C 3.468 -0.026 -2.925
C -2.903 0.502 1.672
H -4.734 -0.280 0.821
H 0.538 -2.233 -2.380
H 0.824 -4.242 -0.919
H -0.034 -0.038 2.358
N 3.039 2.484 -0.320
H -0.730 -3.148 0.013
N 2.307 -1.362 -1.893
C -4.228 -0.249 1.789
C 1.173 -2.199 -1.497
H 1.055 0.494 -0.889
C 0.064 0.841 1.719
H -0.905 1.659 0.013
C -1.996 -0.112 0.595
H -3.867 2.382 2.128
H -2.624 -2.153 0.896
C 2.776 3.612 -1.035
C 0.404 -1.497 -0.371

Rotational constants (GHz): 0.309, 0.217, 0.147

**CC(C)[C@@H]1CN[C@H]([C@@H](C)n2ncnn2)C[C@@H]1CSc1nnc[nH]1, C14H24N8S**

47
C14H24N8S
H 2.943 2.089 -1.173
C -2.593 -3.146 1.533
C -0.467 -0.996 0.189
H 0.474 1.246 1.539
H 3.373 0.414 -0.830
H 1.327 -1.003 1.371
C 2.847 4.367 2.676
C 0.966 -0.526 0.456
C 2.477 1.444 0.832
C 3.343 1.420 -0.417
H 1.206 -1.377 -2.296
C -0.465 -2.509 0.011
H 0.025 -2.990 0.855
H -1.521 1.514 0.252
S -2.111 -3.252 -0.137
C -1.165 -0.220 -0.943
H -1.404 1.871 -1.469
H -1.331 1.130 -3.502
H -2.237 -0.407 -0.816
C -0.867 -0.678 -2.386
C -1.712 0.116 -3.382
H -1.687 -0.359 -4.362
N -2.664 -2.867 3.685
N 2.167 4.863 1.627
H 3.174 4.958 3.511
N 2.499 2.790 1.415
H 0.047 -2.808 -0.903
N -1.857 -2.795 2.556
H 2.917 0.826 1.612
C -3.842 -3.256 3.292
N -3.859 -3.446 1.940
H 0.650 -0.916 -3.896
C 0.593 -0.657 -2.837
H 1.625 -0.827 -0.358
N 1.956 3.840 0.829
N 3.073 3.063 2.575
H 0.536 2.624 -0.468
C -0.971 1.271 -0.671
H 4.359 1.723 -0.169
H -2.753 0.179 -3.062
H -1.215 -1.715 -2.447
H -1.033 -0.786 1.102
C 1.030 0.988 0.620
H -4.629 -3.734 1.364
N 0.441 1.618 -0.549
H 1.029 0.330 -2.695
H -4.695 -3.415 3.925

Rotational constants (GHz): 0.358, 0.129, 0.106

**CC(C)[C@@H]1CN[C@@H](C[C@H](O)Cl)C1, C9H18ClNO**

30
C9H18ClNO
C -0.138 -0.790 -0.732
H -0.862 -1.215 -3.378
H -0.304 1.315 1.245
H 2.675 1.588 0.722
H -2.546 -0.719 -3.231
C -1.994 -2.426 -1.185
H 1.853 -0.614 1.079
H -1.258 0.452 -2.960
H 0.564 -1.393 -1.317
C -1.527 -0.982 -1.338
H -1.012 -1.078 1.239
H -1.310 -3.099 -1.706
H 0.240 -2.268 0.878
H -2.217 -0.331 -0.788
C -0.047 -1.227 0.747
C 0.622 0.970 0.779
H 1.517 2.902 0.509
H -2.985 -2.560 -1.617
Cl 0.347 3.234 3.064
C -1.550 -0.587 -2.810
C 0.353 0.679 -0.703
H -2.041 -2.735 -0.142
H -0.386 1.368 -1.113
H 1.270 0.799 -1.283
C 1.712 1.985 1.062
O 2.068 1.228 3.340
C 1.853 2.317 2.540
H 1.531 0.490 2.990
N 0.924 -0.338 1.390
H 2.648 3.033 2.717

Rotational constants (GHz): 1.722, 0.344, 0.328

**CC(C)[C@@H]1CN[C@@H](NC[C@@H]2CC[C@@H](NC(=O)Nc3cnsn3)C2)C1, C16H28N6OS**

52
C16H28N6OS
C -1.236 0.143 -0.079
H 4.489 -0.724 -3.914
O -3.646 -0.696 2.110
C 1.862 -0.245 -3.215
C -2.687 1.903 0.626
C 4.392 -0.490 -2.847
H 0.115 0.706 1.513
H -1.282 2.357 2.200
C -5.254 0.320 6.411
H -3.607 1.320 0.606
N -2.695 1.163 3.025
N 1.218 -2.425 -2.529
H -2.039 -0.599 -0.139
H -1.049 -0.525 1.997
N -5.196 1.159 7.419
N -4.279 -0.095 4.190
H 2.865 -0.674 -1.354
C -0.039 -0.353 -0.864
H 1.617 0.764 -2.890
H 6.459 -0.951 -2.389
H -2.688 1.753 3.843
H 3.123 -3.022 -1.860
H 5.366 -1.087 -1.012
N -3.662 1.744 5.566
C -1.875 1.504 1.871
H 5.603 1.302 -2.973
S -4.096 2.300 7.045
H -2.325 1.429 -1.489
H -5.922 -0.528 6.437
C -0.921 0.376 1.402
C -3.517 0.100 3.024
C 4.600 1.009 -2.665
H -0.971 2.198 -0.667
H 0.192 -1.354 -4.050
H 0.379 -1.247 -0.386
H 2.159 -0.192 -4.266
C -1.797 1.489 -0.540
H -2.948 2.961 0.633
H -4.873 -0.902 4.115
H 0.823 -3.245 -2.964
H 4.479 1.283 -1.615
C -4.369 0.655 5.335
C 2.990 -0.905 -2.418
C 5.460 -1.266 -2.085
H 0.737 0.419 -0.840
N -0.401 -0.598 -2.255
C 2.674 -2.383 -2.620
H 3.886 1.590 -3.248
H -1.201 -1.221 -2.270
H 5.381 -2.339 -2.254
H 3.058 -2.700 -3.601
C 0.650 -1.179 -3.073

Rotational constants (GHz): 0.548, 0.060, 0.058

**CC(C)[C@@H]1CN[C@@H](NC[C@H]2CC[C@H](NC(=O)Nc3cnsn3)C2)C1, C16H28N6OS**

52
C16H28N6OS
H 1.183 2.653 -0.740
H -0.626 -1.501 0.998
H 1.836 -1.574 2.531
C 3.058 0.805 -4.731
C -4.095 -2.979 3.686
C -0.928 0.000 3.529
C 0.075 -0.802 1.467
H 2.964 2.921 -4.980
C 2.454 2.779 -2.327
H -0.368 1.681 -2.690
H -0.088 1.278 2.033
N -2.021 -0.961 3.601
H -5.529 -4.308 4.784
C 1.509 2.438 -3.511
H 3.628 0.662 -5.649
H 3.460 2.409 -2.533
C 2.257 2.102 -4.807
H 0.883 3.307 -3.722
H 0.567 1.257 -5.869
O -2.156 -0.928 5.872
C -0.707 0.380 2.070
C 0.406 -0.644 3.902
H 1.141 0.151 4.042
C -2.518 -1.347 4.788
C 0.624 1.305 -2.950
H 2.141 0.190 -1.889
H 0.344 -1.210 4.829
H 2.534 3.849 -2.148
H 2.399 -0.057 -4.620
N -3.547 -2.306 4.748
N -5.503 -4.513 2.712
H 1.835 1.875 -6.924
H -1.633 0.603 1.542
H 0.753 2.996 -6.093
H -1.174 0.847 4.167
H -0.239 -0.287 -1.140
H 1.650 -1.225 0.060
C 1.299 2.058 -5.992
N -3.758 -2.779 2.426
H 0.377 -2.509 2.795
H -2.395 -1.380 2.763
H 3.761 0.799 -3.900
C 0.758 -1.495 2.674
H 1.786 0.337 0.863
C -5.105 -3.983 3.845
N 1.943 2.104 -1.132
C 1.321 0.887 -1.654
N 0.408 0.340 -0.678
C 1.074 -0.358 0.415
S -4.663 -3.797 1.515
H 0.496 0.476 -3.645
H -3.870 -2.546 5.669

Rotational constants (GHz): 0.383, 0.073, 0.064

**CC(C)[C@@H]1CN[C@@](S)(C(F)F)C1, C8H15F2NS**

27
C8H15F2NS
H 2.127 2.502 -0.616
S -0.647 -2.875 0.660
C 0.471 1.256 -2.467
H 3.077 1.566 -1.769
H -1.895 0.224 -0.517
H 0.131 2.271 -2.251
H -2.890 -0.067 1.707
H -0.096 -1.003 2.759
C -1.158 -1.142 1.007
H 1.146 1.305 -3.322
H 1.401 0.753 1.788
C 1.176 0.667 -1.251
H -0.135 1.591 0.164
H 2.979 1.048 -0.088
F -3.450 -1.658 0.646
H -0.397 0.666 -2.760
C 0.850 0.014 1.211
F -2.688 -1.784 2.690
H 1.525 -0.814 0.957
C -2.585 -1.096 1.520
H -0.940 -3.354 1.876
C -0.989 -0.339 -0.298
C 0.226 0.584 -0.061
C 2.413 1.489 -0.908
N -0.322 -0.437 1.953
H -0.821 -1.012 -1.139
H 1.492 -0.355 -1.490

Rotational constants (GHz): 1.491, 0.448, 0.430